Distorted molecules, calculated positions (Å), displacements from the relaxed shape (Å), forces (eV/Å, ±0.009) and work on the way back, half of force times distance (eV). Atoms in the order of the SMILES, hydrogens last

CN(/C=C/c1ccccc1)Cc1ccc(Cl)cc1:

C1: at (-1.578, 0.352, -2.039); moved by (-0.028, -0.064, -0.041); force (1.671, 2.794, -2.057); work (0.071)
N2: at (-1.639, -0.208, -0.754); moved by (0.020, -0.021, -0.064); force (-2.359, -1.838, 2.463); work (0.083)
C3: at (-0.739, -1.119, -0.284); moved by (-0.112, -0.131, -0.027); force (4.207, 2.548, -8.643); work (0.286)
C4: at (0.477, -1.367, -1.003); moved by (0.021, -0.009, -0.035); force (-2.667, -1.620, 3.332); work (0.079)
C5: at (1.431, -2.374, -0.488); moved by (-0.038, -0.075, 0.001); force (-0.309, 1.744, -0.743); work (0.060)
C6: at (1.290, -3.161, 0.598); moved by (0.037, 0.020, 0.021); force (-0.202, -3.749, 3.003); work (0.010)
C7: at (2.313, -4.067, 1.111); moved by (0.059, -0.026, 0.102); force (4.679, 10.572, -11.827); work (0.603)
C8: at (3.645, -4.020, 0.421); moved by (0.152, 0.036, 0.045); force (-10.478, 6.744, -0.971); work (0.697)
C9: at (3.725, -3.098, -0.660); moved by (0.007, 0.102, 0.037); force (6.927, -5.839, 1.836); work (0.240)
C10: at (2.685, -2.470, -1.038); moved by (-0.033, -0.137, 0.083); force (-1.395, 7.178, -6.409); work (0.735)
C11: at (-2.439, 0.472, 0.293); moved by (-0.051, -0.107, -0.010); force (7.555, 0.791, 0.590); work (0.238)
C12: at (-1.791, 1.903, 0.436); moved by (0.010, -0.038, -0.169); force (0.212, -0.418, 2.975); work (0.242)
C13: at (-2.619, 3.011, 0.584); moved by (0.006, -0.049, -0.095); force (2.399, 3.426, 1.682); work (0.157)
C14: at (-2.033, 4.327, 1.088); moved by (0.076, 0.011, 0.107); force (-4.314, -1.763, -3.450); work (0.358)
C15: at (-0.667, 4.390, 1.094); moved by (0.080, -0.056, -0.107); force (-4.384, 5.951, 1.457); work (0.420)
Cl16: at (-0.117, 5.953, 1.648); moved by (-0.028, -0.051, 0.072); force (0.716, 0.268, -0.217); work (0.025)
C17: at (0.117, 3.388, 1.007); moved by (0.016, 0.040, -0.114); force (2.605, -6.040, 0.839); work (0.148)
C18: at (-0.453, 2.069, 0.921); moved by (-0.021, -0.031, 0.097); force (0.950, 0.353, -2.531); work (0.138)
H19: at (-2.493, 1.038, -2.329); moved by (-0.012, 0.108, -0.102); force (1.577, -1.791, 0.751); work (0.144)
H20: at (-1.277, -0.367, -2.889); moved by (0.110, -0.006, -0.146); force (-0.894, 0.790, 1.540); work (0.164)
H21: at (-0.673, 1.111, -1.990); moved by (0.054, -0.027, 0.070); force (-1.417, -1.002, -0.567); work (0.045)
H22: at (-0.755, -1.419, 0.623); moved by (0.007, -0.068, -0.133); force (-0.912, -2.011, 6.009); work (0.334)
H23: at (0.673, -0.917, -1.919); moved by (0.048, 0.017, 0.031); force (0.316, 0.600, -1.383); work (0.009)
H24: at (0.319, -3.377, 1.055); moved by (0.034, -0.161, -0.005); force (0.059, 0.606, -0.101); work (0.048)
H25: at (2.119, -4.685, 1.714); moved by (0.058, 0.029, -0.117); force (-2.675, -8.509, 8.721); work (0.711)
H26: at (4.239, -4.663, 0.684); moved by (-0.028, 0.071, -0.022); force (6.893, -6.391, 2.468); work (0.351)
H27: at (4.721, -3.219, -1.268); moved by (0.049, -0.014, -0.065); force (-2.083, 0.922, 1.064); work (0.092)
H28: at (3.016, -1.640, -1.995); moved by (0.111, 0.026, -0.042); force (-1.575, -2.397, 2.538); work (0.172)
H29: at (-3.320, 0.696, 0.003); moved by (0.095, -0.013, 0.047); force (-6.377, 0.678, -2.084); work (0.356)
H30: at (-2.411, -0.072, 1.248); moved by (0.017, -0.052, 0.034); force (0.042, 0.123, -0.555); work (0.012)
H31: at (-3.668, 3.007, 0.506); moved by (0.020, 0.053, 0.007); force (-1.099, -0.331, -0.395); work (0.021)
H32: at (-2.759, 5.265, 1.026); moved by (-0.008, 0.083, -0.016); force (1.910, -2.152, 0.630); work (0.102)
H33: at (1.093, 3.625, 1.366); moved by (-0.067, 0.152, 0.077); force (0.982, -0.766, -0.310); work (0.103)
H34: at (0.245, 1.210, 0.863); moved by (0.016, -0.036, 0.108); force (-0.560, 0.533, 0.345); work (-0.005)

Sum of the work: 7.247 eV. Energy above the relaxed shape: 7.065 eV

CS(=O)(=O)c1ccc(N)o1:

C1: at (1.393, 0.090, -2.193); moved by (-0.008, 0.024, 0.115); force (1.505, -1.502, -3.359); work (0.217)
S2: at (1.673, 1.071, -0.807); moved by (0.155, 0.061, 0.016); force (-29.249, 3.498, -13.049); work (2.265)
O3: at (0.951, 2.312, -1.187); moved by (-0.072, -0.009, -0.079); force (2.723, -1.846, 1.271); work (0.140)
O4: at (2.700, 0.895, -0.171); moved by (-0.120, 0.078, 0.090); force (24.115, -2.709, 13.097); work (0.963)
C5: at (0.482, 0.089, 0.149); moved by (0.062, -0.126, -0.109); force (-2.498, 1.367, 0.303); work (0.180)
C6: at (0.600, -0.617, 1.269); moved by (-0.042, -0.117, -0.118); force (3.494, 0.978, 3.141); work (0.316)
C7: at (-0.711, -0.776, 1.893); moved by (-0.068, 0.085, 0.000); force (9.383, -6.458, 9.051); work (0.593)
C8: at (-1.449, -0.347, 1.054); moved by (0.096, -0.012, 0.039); force (-13.170, 3.690, -5.695); work (0.765)
N9: at (-2.919, -0.371, 0.922); moved by (-0.004, 0.030, 0.013); force (1.878, 1.205, -1.892); work (-0.002)
O10: at (-0.957, 0.260, 0.053); moved by (-0.029, -0.063, 0.041); force (3.254, 1.783, -4.249); work (0.190)
H11: at (1.715, -1.011, -2.073); moved by (-0.024, -0.065, 0.038); force (-0.264, 1.865, 0.065); work (0.056)
H12: at (0.345, 0.083, -2.662); moved by (-0.025, -0.001, -0.011); force (1.494, 0.516, 1.354); work (0.026)
H13: at (2.082, 0.607, -2.927); moved by (0.034, 0.048, 0.105); force (-0.649, -0.916, 0.066); work (0.030)
H14: at (1.608, -0.552, 1.842); moved by (-0.001, 0.169, 0.041); force (-1.843, -0.929, -1.111); work (0.100)
H15: at (-0.748, -1.400, 2.834); moved by (0.119, 0.022, 0.051); force (-0.727, 1.129, -1.402); work (0.067)
H16: at (-3.364, 0.467, 0.478); moved by (-0.046, 0.061, 0.020); force (1.220, -1.117, 0.575); work (0.056)
H17: at (-3.416, -0.589, 1.724); moved by (-0.042, 0.026, -0.054); force (-0.664, -0.558, 1.836); work (0.043)

Sum of the work: 6.006 eV. Energy above the relaxed shape: 5.398 eV

COC[C@@H]1N[C@@H]1CC(C)=O:

C1: at (-1.513, 2.988, 0.941); moved by (0.000, 0.000, 0.000); force (0.095, 0.023, 0.025); work (0.000)
O2: at (-0.844, 1.810, 1.326); moved by (0.000, 0.000, 0.000); force (-0.753, -0.026, 1.027); work (0.000)
C3: at (0.453, 1.745, 0.869); moved by (0.006, 0.004, 0.109); force (-0.518, -0.099, -4.990); work (0.274)
C4: at (1.128, 0.518, 1.286); moved by (0.000, 0.000, 0.000); force (0.408, -0.593, 1.132); work (0.000)
N5: at (2.090, -0.117, 0.370); moved by (0.000, 0.000, 0.000); force (-0.108, 0.147, -0.029); work (0.000)
C6: at (0.857, -0.828, 0.740); moved by (0.000, 0.000, 0.000); force (-0.068, 0.062, -0.052); work (0.000)
C7: at (-0.123, -1.071, -0.366); moved by (0.000, 0.000, 0.000); force (0.009, -0.004, -0.018); work (0.000)
C8: at (0.076, -2.417, -1.032); moved by (0.000, 0.000, 0.000); force (-0.010, 0.002, -0.016); work (0.000)
C9: at (-0.682, -2.637, -2.316); moved by (0.000, 0.000, 0.000); force (0.006, 0.013, -0.009); work (0.000)
O10: at (0.799, -3.268, -0.563); moved by (0.000, 0.000, 0.000); force (0.008, -0.001, 0.016); work (0.000)
H11: at (-0.972, 3.878, 1.279); moved by (0.000, 0.000, 0.000); force (-0.017, -0.025, -0.008); work (0.000)
H12: at (-1.625, 3.041, -0.146); moved by (0.000, 0.000, 0.000); force (0.051, -0.037, -0.032); work (0.000)
H13: at (-2.497, 2.969, 1.402); moved by (0.000, 0.000, 0.000); force (0.043, -0.020, -0.006); work (0.000)
H14: at (0.391, 1.699, -0.333); moved by (0.000, 0.000, 0.000); force (0.283, 0.142, 2.094); work (0.000)
H15: at (1.023, 2.636, 1.024); moved by (0.000, 0.000, 0.000); force (0.422, 0.679, 0.689); work (0.000)
H16: at (1.390, 0.561, 2.335); moved by (0.000, 0.000, 0.000); force (0.176, -0.310, 0.125); work (0.000)
H17: at (2.876, -0.489, 0.889); moved by (0.000, 0.000, 0.000); force (-0.018, 0.034, 0.012); work (0.000)
H18: at (0.964, -1.653, 1.431); moved by (0.000, 0.000, 0.000); force (-0.006, 0.009, 0.010); work (0.000)
H19: at (-0.051, -0.293, -1.126); moved by (0.000, 0.000, 0.000); force (-0.005, 0.011, 0.012); work (0.000)
H20: at (-1.150, -1.040, 0.014); moved by (0.000, 0.000, 0.000); force (0.004, -0.003, -0.001); work (0.000)
H21: at (-0.208, -2.056, -3.108); moved by (0.000, 0.000, 0.000); force (-0.003, -0.004, 0.013); work (0.000)
H22: at (-0.666, -3.689, -2.584); moved by (0.000, 0.000, 0.000); force (0.005, 0.002, 0.003); work (0.000)
H23: at (-1.708, -2.282, -2.225); moved by (0.000, 0.000, 0.000); force (-0.006, -0.003, 0.002); work (0.000)

Sum of the work: 0.274 eV. Energy above the relaxed shape: 0.297 eV

C1=CN(Cc2ccccc2)C=CN1:

C1: at (2.702, -1.902, 1.545); moved by (0.022, 0.021, 0.000); force (0.271, -0.045, 0.051); work (-0.003)
C2: at (2.211, -1.448, 0.385); moved by (0.018, 0.038, 0.003); force (0.892, -0.827, 0.706); work (0.007)
N3: at (0.996, -0.790, 0.314); moved by (0.035, 0.000, 0.025); force (-1.228, 0.802, -2.549); work (0.053)
C4: at (0.883, 0.104, -0.888); moved by (0.006, -0.015, -0.040); force (-0.167, 0.504, 2.026); work (0.045)
C5: at (-0.528, 0.566, -1.095); moved by (0.010, -0.002, 0.015); force (-1.059, -0.597, -0.219); work (0.006)
C6: at (-1.601, -0.353, -1.062); moved by (-0.010, -0.007, 0.004); force (-0.140, 2.073, -0.510); work (0.008)
C7: at (-2.919, 0.063, -1.352); moved by (-0.029, -0.002, -0.015); force (1.961, -0.516, 0.435); work (0.031)
C8: at (-3.158, 1.382, -1.669); moved by (-0.005, -0.012, -0.013); force (-0.831, 0.274, -0.054); work (-0.001)
C9: at (-2.114, 2.289, -1.689); moved by (-0.004, -0.021, 0.010); force (-0.371, 0.761, -0.116); work (0.008)
C10: at (-0.823, 1.884, -1.403); moved by (-0.013, -0.012, 0.020); force (0.563, 0.319, -0.105); work (0.007)
C11: at (0.560, -0.220, 1.497); moved by (-0.033, -0.021, -0.032); force (1.085, -0.227, 2.291); work (0.052)
C12: at (1.082, -0.627, 2.677); moved by (0.002, 0.007, -0.015); force (0.146, -0.765, 0.222); work (0.004)
N13: at (2.019, -1.756, 2.768); moved by (0.036, -0.036, 0.008); force (-2.099, 1.286, -1.141); work (0.065)
H14: at (3.611, -2.464, 1.601); moved by (0.020, 0.031, 0.008); force (0.274, -0.145, -0.205); work (0.000)
H15: at (2.704, -1.695, -0.539); moved by (0.003, -0.008, 0.009); force (0.009, 0.137, -0.116); work (0.001)
H16: at (1.219, -0.427, -1.748); moved by (-0.034, -0.004, -0.031); force (0.402, -0.504, -0.534); work (-0.002)
H17: at (1.529, 0.986, -0.707); moved by (0.010, -0.014, 0.005); force (-0.113, -0.247, -0.362); work (0.000)
H18: at (-1.360, -1.336, -0.814); moved by (0.023, 0.039, -0.012); force (0.054, -1.545, 0.353); work (0.032)
H19: at (-3.669, -0.682, -1.301); moved by (0.030, -0.030, -0.004); force (-0.840, -0.365, -0.060); work (0.007)
H20: at (-4.179, 1.711, -1.871); moved by (-0.015, -0.001, -0.006); force (0.342, -0.052, 0.003); work (0.003)
H21: at (-2.338, 3.338, -1.915); moved by (-0.032, -0.007, 0.024); force (0.250, -0.454, 0.070); work (0.002)
H22: at (-0.012, 2.602, -1.448); moved by (-0.014, -0.011, -0.002); force (-0.046, 0.049, 0.057); work (0.000)
H23: at (-0.131, 0.597, 1.539); moved by (0.007, 0.006, 0.056); force (-0.292, 0.087, -0.557); work (0.016)
H24: at (0.737, -0.229, 3.632); moved by (-0.022, -0.021, 0.003); force (0.137, -0.085, -0.438); work (0.001)
H25: at (2.585, -1.693, 3.571); moved by (-0.006, -0.014, 0.010); force (0.798, 0.080, 0.751); work (-0.001)

Sum of the work: 0.341 eV. Energy above the relaxed shape: 0.344 eV